Isomers, calculated (isolated molecules, 298.15 K)

**C9H17NO (±0.2 kcal/mol)**

{"isomer": "CC(=O)N[C@@H]1CCC[C@@H](C)C1", "relative_enthalpy_kcal_per_mol": 4.3}
{"isomer": "CC(=O)N[C@@H]1CCC[C@H](C)C1", "relative_enthalpy_kcal_per_mol": 0.0}

**C9H9NO5 (±0.7 kcal/mol)**

{"isomer": "CC(=O)OOCc1ccc([N+](=O)[O-])cc1", "relative_enthalpy_kcal_per_mol": 55.4}
{"isomer": "O=C(C[N+](=O)[O-])OCOc1ccccc1", "relative_enthalpy_kcal_per_mol": 8.9}
{"isomer": "O=C(OC[N+](=O)[O-])[C@@H](O)c1ccccc1", "relative_enthalpy_kcal_per_mol": 2.0}
{"isomer": "CC(=O)Oc1cc(CO)cc([N+](=O)[O-])c1", "relative_enthalpy_kcal_per_mol": 0.0}

**C13H21NO2 (±0.3 kcal/mol)**

{"isomer": "N[C@@H]1C[C@H]2CCOCC[C@@]23CC[C@@H]3[C@@H]1C=O", "relative_enthalpy_kcal_per_mol": 22.2}
{"isomer": "N[C@@H]1C[C@@H]2CCOCC[C@]23CC[C@@H]3[C@@H]1C=O", "relative_enthalpy_kcal_per_mol": 3.9}
{"isomer": "N[C@@H]1C[C@@H]2CCOCC[C@@]23CC[C@H]3[C@@H]1C=O", "relative_enthalpy_kcal_per_mol": 2.7}
{"isomer": "N[C@@H]1C[C@@H]2CCOCC[C@]23CC[C@@H]3[C@H]1C=O", "relative_enthalpy_kcal_per_mol": 0.0}

**C13H13NO (±0.2 kcal/mol)**

{"isomer": "C=C/C=C(\\C(=O)C1CC1)c1ccncc1", "relative_enthalpy_kcal_per_mol": 0.9}
{"isomer": "C=C/C=C(/C(=O)C1CC1)c1ccncc1", "relative_enthalpy_kcal_per_mol": 0.0}

**C12H22O (±0.2 kcal/mol)**

{"isomer": "C1CCC[C@H]2CCOCC[C@H]2CC1", "relative_enthalpy_kcal_per_mol": 1.2}
{"isomer": "C1CCC[C@@H]2CCOCC[C@H]2CC1", "relative_enthalpy_kcal_per_mol": 0.0}

**C10H15N (±0.5 kcal/mol)**

{"isomer": "CC(C)N(C)c1ccccc1", "relative_enthalpy_kcal_per_mol": 9.3}
{"isomer": "c1[nH]cc2c1CCCCCC2", "relative_enthalpy_kcal_per_mol": 4.4}
{"isomer": "CCCc1ccncc1CC", "relative_enthalpy_kcal_per_mol": 0.0}

**C7H13F3S (±0.5 kcal/mol)**

{"isomer": "CSCCCCCC(F)(F)F", "relative_enthalpy_kcal_per_mol": 1.5}
{"isomer": "CC(C)(C)CSCC(F)(F)F", "relative_enthalpy_kcal_per_mol": 0.0}

**C15H18 (±0.2 kcal/mol)**

{"isomer": "C(=C/C1CCC1)/c1cccc(C2CC2)c1", "relative_enthalpy_kcal_per_mol": 1.6}
{"isomer": "C(=C\\C1CCC1)/c1cccc(C2CC2)c1", "relative_enthalpy_kcal_per_mol": 0.0}